Electron affinities of radicals, computed (gas phase, 298.15 K, ±0.5 kcal/mol):

radical: anion, electron affinity (kcal/mol)
- FC(F)(F)C1=NC=N[N]1: FC(F)(F)c1ncn[n-]1, 96.4